Isomers, computed (gas phase, 298.15 K):

C13H15NO (±1 kJ/mol):

isomer	enthalpy above the lowest of these (kJ/mol)
C1=C[C@H]([C@H]2CO2)[C@H](c2ccncc2)CC1	9
C1=C[C@H]([C@@H]2CO2)[C@H](c2ccncc2)CC1	7
C1=C[C@H]([C@H]2CO2)[C@@H](c2ccncc2)CC1	5
C1=C[C@H]([C@@H]2CO2)[C@@H](c2ccncc2)CC1	0

C9H9NO2S2 (±3 kJ/mol):

isomer	enthalpy above the lowest of these (kJ/mol)
CS(=O)(=O)c1c[nH]c2cc(S)ccc12	1
CS(=O)(=O)c1ccc2c(S)c[nH]c2c1	0

C8H8N2O3 (±1 kJ/mol):

isomer	enthalpy above the lowest of these (kJ/mol)
O=C(CO)O/N=C\c1ccncc1	10
O=C(CO)O/N=C/c1ccncc1	0

C11H15F6NO2 (±4 kJ/mol):

isomer	enthalpy above the lowest of these (kJ/mol)
FC(F)(F)O[C@H]1C[C@H]2CCOCN[C@@H]2C[C@@H]1C(F)(F)F	23
C[C@H]1CN[C@@H]2CCCC(OC(F)(F)F)(OC(F)(F)F)[C@H]12	0